Geometry of O=[N+]([O-])/C(=C/[C@@H]1CNC[C@H]2CCC[C@@H]21)n1ncnn1, C11H16N6O2, calculated (gas phase, Å, at the energy minimum)

Rotational constants (GHz): 0.582, 0.260, 0.239

35
C11H16N6O2
O -0.385 -2.845 3.572
N 0.057 -2.660 2.453
O 0.976 -3.273 1.933
C -0.582 -1.599 1.654
C -0.239 -1.384 0.389
C -0.846 -0.347 -0.491
C -1.167 -0.946 -1.884
N -0.015 -1.253 -2.714
C 0.916 -0.136 -2.864
C 1.330 0.456 -1.529
C 2.122 1.760 -1.530
C 1.874 2.366 -0.125
C 0.687 1.576 0.481
C 0.097 0.839 -0.716
N -1.572 -0.885 2.347
N -1.299 0.086 3.213
C -2.514 0.422 3.604
N -3.483 -0.309 3.003
N -2.872 -1.140 2.210
H 0.540 -2.027 0.001
H -1.777 0.004 -0.041
H -1.769 -1.848 -1.778
H -1.776 -0.211 -2.416
H 0.470 -2.073 -2.374
H 0.417 0.638 -3.456
H 1.774 -0.481 -3.442
H 1.897 -0.299 -0.968
H 3.180 1.615 -1.743
H 1.721 2.418 -2.304
H 1.642 3.427 -0.197
H 2.758 2.276 0.503
H 1.048 0.857 1.220
H -0.035 2.216 0.986
H -0.467 1.561 -1.321
H -2.709 1.197 4.322